Vibrations (calculated, isolated molecules, harmonic)

CS[C@H]1CC[C@@H](Cl)[C@@H](Br)N1, C6H11BrClNS:

Vibrational wavenumbers, cm⁻¹: 64, 84, 92, 137, 163, 191, 212, 239, 276, 360, 369, 414, 460, 485, 592, 647, 715, 737, 744, 816, 880, 927, 953, 975, 994, 1018, 1044, 1093, 1140, 1143, 1197, 1230, 1260, 1276, 1298, 1327, 1351, 1357, 1381, 1388, 1410, 1476, 1485, 1490, 1499, 1516, 3032, 3036, 3059, 3062, 3073, 3104, 3119, 3120, 3144, 3149, 3566
Zero-point energy: 445 kJ/mol
Entropy at 298.15 K (vibrations below 60 cm^-1 counted as 60): 445.3 J/(mol K)
Rotational constants (GHz): 1.060, 0.534, 0.409

CS[C@H]1CC[C@H](N(C)C)SC[C@H](SC)C1, C11H23NS3:

Vibrational wavenumbers, cm⁻¹: 42, 46, 55, 76, 83, 100, 122, 143, 161, 179, 192, 201, 218, 233, 252, 265, 277, 294, 298, 322, 340, 369, 419, 433, 463, 488, 526, 541, 633, 683, 739, 746, 761, 783, 813, 847, 881, 888, 930, 971, 975, 975, 983, 1004, 1024, 1060, 1066, 1070, 1085, 1114, 1128, 1144, 1163, 1182, 1186, 1205, 1218, 1244, 1251, 1283, 1304, 1314, 1319, 1332, 1353, 1360, 1364, 1370, 1385, 1396, 1401, 1438, 1464, 1468, 1469, 1477, 1480, 1486, 1490, 1493, 1495, 1504, 1509, 1512, 1525, 2964, 2976, 3023, 3032, 3035, 3042, 3044, 3051, 3056, 3063, 3075, 3080, 3081, 3087, 3094, 3105, 3123, 3129, 3130, 3133, 3135, 3142, 3144
Zero-point energy: 871 kJ/mol
Entropy at 298.15 K (vibrations below 60 cm^-1 counted as 60): 584.2 J/(mol K)
Rotational constants (GHz): 0.562, 0.290, 0.216

CS[C@H]1CC[C@@H](N(C)C)SC[C@@H](SC)C1, C11H23NS3:

Vibrational wavenumbers, cm⁻¹: 40, 46, 54, 64, 95, 111, 128, 154, 161, 184, 190, 197, 226, 234, 242, 255, 272, 282, 301, 326, 337, 389, 412, 416, 441, 478, 501, 533, 642, 720, 729, 753, 756, 808, 821, 837, 865, 909, 914, 966, 974, 976, 982, 997, 1024, 1059, 1070, 1078, 1101, 1116, 1124, 1138, 1165, 1182, 1185, 1207, 1219, 1236, 1272, 1289, 1296, 1302, 1318, 1343, 1357, 1357, 1372, 1374, 1391, 1393, 1404, 1438, 1463, 1468, 1475, 1477, 1483, 1490, 1490, 1492, 1494, 1504, 1509, 1512, 1526, 2965, 2979, 3028, 3031, 3041, 3042, 3046, 3047, 3050, 3060, 3068, 3078, 3083, 3085, 3087, 3099, 3113, 3122, 3128, 3130, 3134, 3142, 3145
Zero-point energy: 871 kJ/mol
Entropy at 298.15 K (vibrations below 60 cm^-1 counted as 60): 584.3 J/(mol K)
Rotational constants (GHz): 0.466, 0.313, 0.211